Geometry (computed, gas phase, Å, at the energy minimum)

27
C9H16N2
H 1.5498 1.8725 2.0410
N 0.4691 0.2796 -0.5653
H 1.0753 0.1630 2.1532
C 0.0002 -2.0511 -1.0666
H -2.3657 0.8557 1.0562
H -1.2721 -0.4475 1.5645
C -0.6194 -4.3553 -1.7104
C 1.8733 2.6517 -1.1570
C 0.8697 2.6619 -0.2832
H 0.6521 3.5527 0.2927
H 1.0046 -2.3637 -0.8001
H -1.3617 -0.4498 -1.2020
H 0.4298 1.3435 3.2992
H -1.0014 1.6967 -0.5462
N -0.4099 1.5018 1.4036
H 2.0936 1.7768 -1.7522
H -1.9129 -2.7135 -1.8140
H -1.8267 0.7624 2.7341
C -0.3544 -0.7577 -0.9433
C -0.9155 -3.0566 -1.5572
C -1.5204 0.6133 1.6997
C 0.7230 1.1994 2.2608
H 2.4843 3.5301 -1.3045
C -0.0630 1.5099 -0.0153
H 1.3861 0.0189 -0.2390
H -1.3513 -5.0568 -2.0806
H 0.3633 -4.7378 -1.4682

Structure: C=C/C=C/N[C@H](C=C)N(C)C